Conformers, calculated (gas phase, atoms numbered as in the SMILES, hydrogens last, machine-learned potential, ±0.4 kJ/mol)

CCO[C@@H]1CCCC[C@H]1C(F)(F)F:

conformer: shape, energy above the lowest (kJ/mol)
1: C1-C2-O3-C4 180°; C2-O3-C4-C5 -86°; C8-C9-C10-F11 74°; O3 on C4 equatorial; C10 on C9 equatorial, 0.00
2: C1-C2-O3-C4 -178°; C2-O3-C4-C5 -151°; C8-C9-C10-F11 -56°; O3 on C4 axial; C10 on C9 axial, 2.62
3: C1-C2-O3-C4 -84°; C2-O3-C4-C5 -90°; C8-C9-C10-F11 -169°; O3 on C4 equatorial; C10 on C9 equatorial, 3.10
4: C1-C2-O3-C4 171°; C2-O3-C4-C5 57°; C8-C9-C10-F11 -48°; O3 on C4 equatorial; C10 on C9 equatorial, 5.55
5: C1-C2-O3-C4 83°; C2-O3-C4-C5 -148°; C8-C9-C10-F11 -176°; O3 on C4 axial; C10 on C9 axial, 6.29

CCO[C@@H]1CCCC[C@H]1C(N)N:

1: C1-C2-O3-C4 -171°; C2-O3-C4-C5 -74°; C8-C9-C10-N11 77°; C9-C10-N11-H29 -174°; C9-C10-N12-H31 71°; O3 on C4 equatorial; C10 on C9 equatorial; hydrogen bond N12-H···O3 2.20 Å, 0.00
2: C1-C2-O3-C4 178°; C2-O3-C4-C5 -87°; C8-C9-C10-N11 55°; C9-C10-N11-H29 165°; C9-C10-N12-H31 -57°; O3 on C4 equatorial; C10 on C9 equatorial, 1.02
3: C1-C2-O3-C4 -84°; C2-O3-C4-C5 -89°; C8-C9-C10-N11 56°; C9-C10-N11-H29 -79°; C9-C10-N12-H31 -173°; O3 on C4 equatorial; C10 on C9 equatorial, 2.89
4: C1-C2-O3-C4 -170°; C2-O3-C4-C5 -72°; C8-C9-C10-N11 60°; C9-C10-N11-H29 65°; C9-C10-N12-H31 -60°; O3 on C4 equatorial; C10 on C9 equatorial, 4.40
5: C1-C2-O3-C4 174°; C2-O3-C4-C5 54°; C8-C9-C10-N11 -162°; C9-C10-N11-H29 -68°; C9-C10-N12-H31 -57°; O3 on C4 equatorial; C10 on C9 equatorial; hydrogen bond N11-H···O3 2.22 Å, 8.30

CCO[C@@H]1CCCC[C@@H]1/C=N/c1ccccc1:

1: C1-C2-O3-C4 -168°; C2-O3-C4-C5 -69°; C8-C9-C10-N11 133°; C10-N11-C12-C13 -46°; O3 on C4 axial; C10 on C9 equatorial, 0.00
2: C1-C2-O3-C4 -172°; C2-O3-C4-C5 -72°; C8-C9-C10-N11 121°; C10-N11-C12-C13 47°; O3 on C4 axial; C10 on C9 equatorial, 0.54
3: C1-C2-O3-C4 -179°; C2-O3-C4-C5 -79°; C8-C9-C10-N11 122°; C10-N11-C12-C13 46°; O3 on C4 axial; C10 on C9 equatorial, 0.73
4: C1-C2-O3-C4 -177°; C2-O3-C4-C5 -76°; C8-C9-C10-N11 5°; C10-N11-C12-C13 -138°; O3 on C4 equatorial; C10 on C9 axial, 2.57

CCO[C@@H]1CCCC[C@@H]1/C=N\c1ccccc1:

1: C1-C2-O3-C4 -179°; C2-O3-C4-C5 -81°; C8-C9-C10-N11 138°; C10-N11-C12-C13 91°; O3 on C4 axial; C10 on C9 equatorial, 0.00
2: C1-C2-O3-C4 180°; C2-O3-C4-C5 -81°; C8-C9-C10-N11 122°; C10-N11-C12-C13 -90°; O3 on C4 axial; C10 on C9 equatorial, 0.30
3: C1-C2-O3-C4 -174°; C2-O3-C4-C5 -72°; C8-C9-C10-N11 107°; C10-N11-C12-C13 94°; O3 on C4 axial; C10 on C9 equatorial, 0.30
4: C1-C2-O3-C4 -177°; C2-O3-C4-C5 -162°; C8-C9-C10-N11 103°; C10-N11-C12-C13 98°; O3 on C4 equatorial; C10 on C9 axial, 3.20
5: C1-C2-O3-C4 -171°; C2-O3-C4-C5 -70°; C8-C9-C10-N11 113°; C10-N11-C12-C13 70°; O3 on C4 equatorial; C10 on C9 axial, 6.28

CCO[C@@H]1CCCC[C@H]1/C=N/c1ccccc1:

1: C1-C2-O3-C4 -87°; C2-O3-C4-C5 -87°; C8-C9-C10-N11 8°; C10-N11-C12-C13 -47°; O3 on C4 equatorial; C10 on C9 equatorial, 0.00
2: C1-C2-O3-C4 -174°; C2-O3-C4-C5 -76°; C8-C9-C10-N11 132°; C10-N11-C12-C13 -47°; O3 on C4 axial; C10 on C9 axial, 1.29
3: C1-C2-O3-C4 -180°; C2-O3-C4-C5 -154°; C8-C9-C10-N11 135°; C10-N11-C12-C13 47°; O3 on C4 axial; C10 on C9 axial, 2.30
4: C1-C2-O3-C4 -84°; C2-O3-C4-C5 -87°; C8-C9-C10-N11 -101°; C10-N11-C12-C13 -48°; O3 on C4 equatorial; C10 on C9 equatorial, 3.50
5: C1-C2-O3-C4 -84°; C2-O3-C4-C5 -86°; C8-C9-C10-N11 133°; C10-N11-C12-C13 48°; O3 on C4 axial; C10 on C9 axial, 5.30

CCO[C@@H]1CCCC[C@@H]1/C=N\c1cncnn1:

1: C1-C2-O3-C4 -179°; C2-O3-C4-C5 -83°; C8-C9-C10-N11 134°; C10-N11-C12-C13 -132°; O3 on C4 axial; C10 on C9 equatorial, 0.00
2: C1-C2-O3-C4 -173°; C2-O3-C4-C5 -73°; C8-C9-C10-N11 102°; C10-N11-C12-C13 128°; O3 on C4 equatorial; C10 on C9 axial, 7.89
3: C1-C2-O3-C4 84°; C2-O3-C4-C5 -156°; C8-C9-C10-N11 102°; C10-N11-C12-C13 127°; O3 on C4 equatorial; C10 on C9 axial, 11.92
4: C1-C2-O3-C4 -83°; C2-O3-C4-C5 -83°; C8-C9-C10-N11 103°; C10-N11-C12-C13 126°; O3 on C4 equatorial; C10 on C9 axial, 12.82
5: C1-C2-O3-C4 -65°; C2-O3-C4-C5 -65°; C8-C9-C10-N11 61°; C10-N11-C12-C13 -128°; O3 on C4 equatorial; C10 on C9 axial, 18.43